Enthalpies of homolysis, computed (isolated molecules, 298.15 K, some bonds left out, ±2 kJ/mol)

C#CC(O)C(=O)OCN:

bond  radicals formed             enthalpy of homolysis (kJ/mol)
C-H   [C]#CC(O)C(=O)OCN + [H]     558.0
O-H   C#CC([O])C(=O)OCN + [H]     465.7
C-C   [C]#C + NCOC(=O)[CH]O       442.3
N-H   C#CC(O)C(=O)OC[NH] + [H]    435.4
C-O   C#CC(O)[C]=O + NC[O]        423.5
C-H   C#CC(O)C(=O)O[CH]N + [H]    407.3
C-N   C#CC(O)C(=O)O[CH2] + [NH2]  384.3
C-O   C#C[CH]C(=O)OCN + [OH]      330.1
C-H   C#C[C](O)C(=O)OCN + [H]     316.2
C-C   C#C[CH]O + NCO[C]=O         313.0

C=CC(O)C(=O)OCC:

bond  radicals formed             enthalpy of homolysis (kJ/mol)
C-H   [CH]=CC(O)C(=O)OCC + [H]    468.7
O-H   C=CC([O])C(=O)OCC + [H]     465.8
C-H   C=[C]C(O)C(=O)OCC + [H]     462.2
C-H   [CH2]COC(=O)C(O)C=C + [H]   430.9
C-H   C=CC(O)C(=O)O[CH]C + [H]    411.9
C-O   C=CC(O)C([O])=O + [CH2]C    389.1
C-C   [CH2]OC(=O)C(O)C=C + [CH3]  381.5
C-C   [CH]=C + CCOC(=O)[CH]O      359.7
C-O   C=C[CH]C(=O)OCC + [OH]      330.2
C-C   C=C[CH]O + CCO[C]=O         311.3
C-H   C=C[C](O)C(=O)OCC + [H]     304.5

C=CC(O)C(=O)OCF:

bond  radicals formed           enthalpy of homolysis (kJ/mol)
C-F   [CH2]OC(=O)C(O)C=C + [F]  480.5
C-H   [CH]=CC(O)C(=O)OCF + [H]  469.2
O-H   C=CC([O])C(=O)OCF + [H]   464.0
C-H   C=[C]C(O)C(=O)OCF + [H]   463.3
C-H   C=CC(O)C(=O)O[CH]F + [H]  426.8
C-O   C=CC(O)C([O])=O + [CH2]F  403.1
C-C   [CH]=C + O=C([CH]O)OCF    355.8
C-O   C=C[CH]C(=O)OCF + [OH]    319.4
C-C   C=C[CH]O + O=[C]OCF       309.5
C-H   C=C[C](O)C(=O)OCF + [H]   302.2

C=CC(O)C(=O)OCN:

bond  radicals formed             enthalpy of homolysis (kJ/mol)
C-H   [CH]=CC(O)C(=O)OCN + [H]    476.1
O-H   C=CC([O])C(=O)OCN + [H]     473.7
C-H   C=[C]C(O)C(=O)OCN + [H]     467.2
N-H   C=CC(O)C(=O)OC[NH] + [H]    440.2
C-H   C=CC(O)C(=O)O[CH]N + [H]    413.1
C-N   [CH2]OC(=O)C(O)C=C + [NH2]  388.2
C-O   C=CC(O)C([O])=O + [CH2]N    384.9
C-C   [CH]=C + NCOC(=O)[CH]O      365.0
C-O   C=C[CH]C(=O)OCN + [OH]      335.6
C-C   C=C[CH]O + NCO[C]=O         312.4
C-H   C=C[C](O)C(=O)OCN + [H]     309.7